Geometry, calculated (gas phase, Å, at the energy minimum):

19
C7H11N
C -1.1687 1.0161 0.5086
H 2.6928 -1.1549 0.3719
H -2.7666 0.1153 -0.5804
C 0.6417 1.3025 -1.0042
H -1.6787 1.3483 1.4112
C 1.7420 -0.7169 0.0726
C -1.8099 -0.1914 -0.1507
C -2.0475 -1.2391 0.8398
H 2.5893 0.5518 -1.4477
H -2.3868 -2.8218 2.4255
H 0.1144 0.6446 -1.7021
H 0.8639 2.2281 -1.5343
H 1.1146 -0.6451 0.9605
H 2.4532 1.3167 0.1282
H -1.1999 -0.5857 -0.9586
H 1.2626 -1.4090 -0.6218
C -2.2259 -2.0769 1.6868
N -0.1390 1.6702 0.1641
C 1.9486 0.6471 -0.5694

Structure: C#CC/C=N\CCC

22
C10H7F4N
H 1.5816 2.3241 -0.6192
C -0.1879 0.4380 -1.1929
H -0.2012 2.4225 1.8466
C -0.8664 -0.7359 -1.4851
F -2.8764 -2.9237 -0.5283
H -0.0425 -2.5311 1.2702
C 1.2211 1.8696 0.3054
C -1.5921 -3.0493 -0.8925
H -0.2296 1.2694 -1.8823
C -0.0878 -1.6972 0.5858
C 0.5909 -0.5194 0.8738
F -0.7390 3.1695 0.0601
F -1.1055 -4.1122 -0.2468
C 0.2570 2.8627 0.9622
C -0.8145 -1.8016 -0.5927
C 0.5425 0.5535 -0.0114
H -1.4278 -0.8262 -2.4035
H 0.7747 3.7827 1.2270
N 3.2490 1.5839 1.9400
H 1.1707 -0.4461 1.7840
F -1.5871 -3.3356 -2.1987
C 2.3702 1.7022 1.1983

Structure: N#C[C@H](CF)c1ccc(C(F)(F)F)cc1

16
C5H8BrNO
H 0.8782 -0.1689 0.1144
H 0.2064 -2.4777 -2.5727
H 0.7957 3.0607 1.9938
N -0.0419 -0.0126 -0.2723
H -1.4359 -0.9611 -1.5507
C -0.9925 0.4096 0.6489
C 0.5467 2.2485 1.3277
H -1.2419 1.7784 2.3252
O 1.7940 -1.7263 -1.4017
C 0.4784 -1.7820 -1.7950
H 2.2570 -2.4966 -1.7300
C -0.5692 1.5449 1.5123
C -0.4038 -0.9536 -1.2397
H -1.9498 0.5810 0.1669
Br -1.5446 -1.0881 1.9621
H 1.2231 2.0437 0.5107

Structure: C=C[C@H](Br)N/C=C\O

51
C16H27N3O4S
O -0.1226 -4.9880 2.5344
C -2.5582 -0.8708 1.6798
C 0.8778 -0.0119 -0.5729
H 0.0014 2.4737 0.2767
H 0.3913 -5.7710 2.7426
H 3.4140 1.4798 -0.5022
H 0.6493 -0.1241 -2.6720
H -2.6458 -4.9156 0.5833
C 0.6240 2.1383 -3.8035
C -1.8214 -3.1328 1.6810
H -0.2895 2.1321 -1.8742
C 1.1615 0.5388 -1.9727
N 0.6446 3.2446 0.4521
H 0.2797 -2.6087 1.3541
O 2.7916 4.0619 0.0955
H 0.9950 4.0778 2.1169
H -3.1472 -0.1124 1.1626
N -1.0937 -5.4931 1.6556
H 0.4282 4.5140 -1.4617
H 2.5244 4.7937 -0.4742
H 1.5862 1.9050 -4.2642
H 2.6154 2.9467 -2.2178
H -0.7223 -2.5590 -0.0963
C 2.6658 1.7439 0.2458
C -0.7049 -2.3450 0.9740
C 0.7113 1.9702 -2.2888
C -1.8866 -4.5679 1.2719
S -0.8955 0.1972 -0.2204
C 1.6444 3.0388 -1.7239
H 1.1414 0.8368 1.4138
H -2.6051 -0.6471 2.7452
C -1.0737 -0.8725 1.2321
H -1.6135 -3.1060 2.7539
H -3.8696 -2.5462 2.1170
H 3.2061 2.0139 1.1510
H -4.4623 -1.7407 -0.1448
H -0.1211 1.4613 -4.2193
C 2.6296 -0.5435 1.0703
N 3.2922 -1.4191 1.4353
H -2.8666 -2.1555 -0.7511
O 1.1822 4.3487 -2.0403
H 1.0393 -1.0885 -0.6259
H 2.2300 0.4365 -2.1851
H 0.3590 3.1580 -4.0693
H -0.4516 -0.4591 2.0253
C 1.9256 2.9961 -0.2145
H -3.9746 -3.4262 -0.2238
C 1.7753 0.5422 0.5759
C -3.6204 -2.4190 -0.0088
O 0.8373 3.1637 1.8702
C -3.0778 -2.2898 1.4113

Structure: C[C@H]1C[C@H](S[C@@H]2C[C@H](/C=N\O)[C@H](C)C2)[C@@H](C#N)C[C@](O)(NO)[C@@H]1O

51
C16H27N3O4S
H -1.7858 1.1744 -0.0675
H -0.7601 3.6935 -3.8932
C -0.7226 -1.4497 -0.5933
N -0.3585 -3.2075 -2.5068
S 0.4344 0.7456 0.6984
O -1.0552 -3.2877 2.6879
H 0.8901 -3.9080 0.1213
H -3.3255 -4.5013 0.3379
H -2.0312 3.2399 0.8677
N -1.4517 -4.4191 0.6309
H 2.0513 -2.2269 -0.7045
C -0.5407 4.1502 -0.4032
H 0.5783 -4.4922 2.8107
H 3.5825 -1.8463 2.0491
C 0.6053 -0.6805 -0.4127
H 0.6685 4.2119 -2.9956
O -2.7962 -4.4997 1.1380
H -0.7531 5.2478 -3.0522
H 3.4647 -3.3750 1.1694
C -0.9624 3.5321 -1.7532
H -1.4431 -0.7399 -1.0061
C 0.7082 -3.5570 1.1397
H -1.0377 5.1035 -0.2361
H 0.8808 -0.2856 -1.3925
H -0.4111 3.1102 1.5283
N 1.5799 5.4445 -0.5537
H -1.1822 -1.2066 1.4600
O 0.7151 6.4821 -0.9449
H -1.0082 -5.2602 0.9897
O 1.0263 -4.6574 1.9727
C -1.3277 -1.9821 0.7100
C -0.8450 1.7212 -0.1352
C -0.4219 4.2127 -2.9965
C 2.9659 -2.7314 1.8957
H 0.5489 2.0010 -1.7775
H 2.6240 -0.8496 0.2108
C 1.5873 -2.3177 1.3894
C -0.5270 2.0734 -1.5987
H 2.9037 -3.2791 2.8310
C -0.9869 3.0795 0.6029
C 1.7752 -1.5250 0.0882
C 0.9414 4.3639 -0.3206
C -0.5439 -2.4614 -1.6424
H -1.9905 -3.4930 2.7926
H -2.4031 -2.1071 0.5816
H -1.0238 1.4118 -2.3091
H 1.1152 -1.6840 2.1463
H 1.3220 7.2188 -1.0412
C -0.8008 -3.2931 1.2847
H 1.5839 3.5422 -0.0223
H -2.0567 3.5640 -1.7761

Structure: C[C@H]1C[C@@H](S[C@H]2C[C@H](C)[C@@H](O)[C@](O)(NO)C[C@@H]2C#N)C[C@H]1/C=N\O